**Heats of reaction, computed (gas phase, 298.15 K, ±0.7 kcal/mol)**

reaction: type; reaction enthalpy (kcal/mol); ΔG (kcal/mol); log10 K
CCC1CCCC(N)C1 + C → CC + CC1CCCC(N)C1: exchange of groups with methane; 2.1; 1.4; -1.0
CCC1CCCC(N)C1 + ClCl → CC(Cl)C1CCCC(N)C1 + Cl: chlorination of a saturated carbon; -31.5; -30.7; 22.5
CCC1CCCC(N)C1 + ClCl → CCC1(Cl)CCCC(N)C1 + Cl: chlorination of a saturated carbon; -33.6; -32.5; 23.8
CCC1CCCC(NC(C)=O)C1 + C → CC + CCC1CCCC(NC=O)C1: exchange of groups with methane; 8.8; 8.5; -6.3
CCC1CCCC(NC(C)=O)C1 + O → CC(=O)O + CCC1CCCC(N)C1: hydrolysis of the C(=O)-N bond; 5.8; 4.8; -3.5
CCC1CCCC(NC(C)=O)C1 + ClCl → CCC1CC(NC(C)=O)CCC1Cl + Cl: chlorination of a saturated carbon; -31.3; -30.5; 22.3
CCC1CCCC(NC(C)=O)C1 + ClCl → CCC1CCCC(Cl)(NC(C)=O)C1 + Cl: chlorination of a saturated carbon; -30.9; -29.6; 21.7
CCC1CCCC(OC)C1 + ClCl → CCC1CCC(Cl)C(OC)C1 + Cl: chlorination of a saturated carbon; -31.0; -29.9; 21.9
CCC1CCCC(OC)C1 + C → CC + COC1CCCC(C)C1: exchange of groups with methane; 2.1; 1.4; -1.0
CCC1CCCC(OC)C1 + ClCl → CCC1CCCC(Cl)(OC)C1 + Cl: chlorination of a saturated carbon; -36.3; -34.9; 25.6